Tautomeric equilibria (computed, isolated molecules, 298.15 K, ±0.3 to 0.9 kcal/mol)

| tautomer A | tautomer B | ΔH (A to B) (kcal/mol) | ΔG (A to B) (kcal/mol) |
| --- | --- | --- | --- |
| CC(=O)NCN=CCC1CC1 | C=C(O)NCN=CCC1CC1 | 25.1 | 25.5 |
| CC(=O)NCN=CCC1CC1 | CC(O)=NCN=CCC1CC1 | 11.4 | 11.9 |
| Nc1ccncc1 | N=c1cc[nH]cc1 | 15.7 | 15.5 |
| CN(C)CSCC(=O)O | CN(C)CSC=C(O)O | 17.2 | 17.3 |
| O=C(CNC1SC(O)NC1OC(F)(F)F)c1cccnn1 | OC(C=NC1SC(O)NC1OC(F)(F)F)=C1C=CC=NN1 | 8.7 | 8.3 |
| O=C(CNC1SC(O)NC1OC(F)(F)F)c1cccnn1 | O=C(C=NC1SC(O)NC1OC(F)(F)F)C1=CC=CNN1 | 31.9 | 31.0 |
| O=C(CNC1SC(O)NC1OC(F)(F)F)c1cccnn1 | OC(=CNC1SC(O)NC1OC(F)(F)F)c1cccnn1 | 6.2 | 5.5 |
| O=C(CNC1SC(O)NC1OC(F)(F)F)c1cccnn1 | O=C(C=NC1SC(O)NC1OC(F)(F)F)C1C=CC=NN1 | 28.5 | 27.2 |
| CP(C)C(O)CC=O | CP(C)C(O)C=CO | 7.4 | 7.7 |
| Nc1cccc(C=CCC(=O)O)c1 | Nc1cccc(C=CC=C(O)O)c1 | 19.6 | 19.4 |
| COCNCC(N)=O | COCNCC(=N)O | 12.0 | 12.7 |
| COCNCC(N)=O | COCNC=C(N)O | 24.8 | 25.3 |
| CCc1ncccc1C(N)=O | CC=c1ncccc1=C(N)O | 38.6 | 38.7 |
| CCc1ncccc1C(N)=O | CC=C1N=CC=CC1C(=N)O | 39.3 | 39.0 |
| CCc1ncccc1C(N)=O | CC=C1NC=CC=C1C(N)=O | 21.2 | 20.7 |
| CCc1ncccc1C(N)=O | CC=C1N=CC=CC1C(N)=O | 27.5 | 26.8 |